Bond strengths (computed, isolated molecules, 298.15 K, ±0.6 kcal/mol):

COCC=Cc1cccc(C(C)(C)C)c1

bond: radicals formed | bond dissociation enthalpy (kcal/mol)
C-C: [CH]=CCOC + CC(C)(C)c1c[c]ccc1 | 116.7
C-H: COCC=Cc1[c]ccc(C(C)(C)C)c1 + [H] | 112.5
C-H: COCC=Cc1c[c]cc(C(C)(C)C)c1 + [H] | 112.3
C-H: COCC=Cc1cc[c]c(C(C)(C)C)c1 + [H] | 111.7
C-H: COCC=Cc1[c]c(C(C)(C)C)ccc1 + [H] | 110.7
C-H: COC[C]=Cc1cccc(C(C)(C)C)c1 + [H] | 109.2
C-H: COCC=[C]c1cccc(C(C)(C)C)c1 + [H] | 103.8
C-H: [CH2]C(C)(C)c1cccc(C=CCOC)c1 + [H] | 102.4
C-C: COCC=Cc1c[c]ccc1 + C[C](C)C | 98.4
C-C: [CH2]OC + [CH]=Cc1cccc(C(C)(C)C)c1 | 98.3
C-H: [CH2]OCC=Cc1cccc(C(C)(C)C)c1 + [H] | 96.1
C-O: [CH3] + CC(C)(C)c1cccc(C=CC[O])c1 | 83.9
C-C: COCC=Cc1cccc([C](C)C)c1 + [CH3] | 77.9
C-H: CO[CH]C=Cc1cccc(C(C)(C)C)c1 + [H] | 76.4
C-O: C[O] + [CH2]C=Cc1cccc(C(C)(C)C)c1 | 66.0

COCC=Cc1cccc(C(C)=O)c1

C-C: [CH]=CCOC + CC(=O)c1c[c]ccc1 | 117.1
C-H: COCC=Cc1c[c]cc(C(C)=O)c1 + [H] | 112.8
C-H: COCC=Cc1[c]ccc(C(C)=O)c1 + [H] | 112.5
C-H: COCC=Cc1cc[c]c(C(C)=O)c1 + [H] | 112.1
C-H: COCC=Cc1[c]c(C(C)=O)ccc1 + [H] | 111.1
C-H: COC[C]=Cc1cccc(C(C)=O)c1 + [H] | 109.3
C-H: COCC=[C]c1cccc(C(C)=O)c1 + [H] | 104.8
C-C: [CH2]OC + [CH]=Cc1cccc(C(C)=O)c1 | 98.5
C-C: COCC=Cc1c[c]ccc1 + C[C]=O | 98.0
C-H: [CH2]C(=O)c1cccc(C=CCOC)c1 + [H] | 96.6
C-H: [CH2]OCC=Cc1cccc(C(C)=O)c1 + [H] | 96.4
C-C: COCC=Cc1cccc([C]=O)c1 + [CH3] | 84.9
C-O: [CH3] + CC(=O)c1cccc(C=CC[O])c1 | 84.3
C-H: CO[CH]C=Cc1cccc(C(C)=O)c1 + [H] | 76.2
C-O: C[O] + [CH2]C=Cc1cccc(C(C)=O)c1 | 66.3